Tautomers, calculated (gas phase, 298.15 K, machine-learned potential, ±1.5 kJ/mol)

tautomer A	tautomer B	ΔH (A to B) (kJ/mol)	ΔG (A to B) (kJ/mol)
NC=C(O)NCCO	NCC(=O)NCCO	-102	-102
NCC(O)=NCCO	NCC(=O)NCCO	-56	-55
N=CC(O)NCCO	NCC(=O)NCCO	-105	-104